**Reaction enthalpies from bond strengths, calculated (isolated molecules, 298.15 K, bond dissociation enthalpies in kJ/mol, from a machine-learned potential, ±2 kJ/mol)**

CC(=O)c1ccc(C2CC2)nn1 + OO -> CO + O=C(O)c1ccc(C2CC2)nn1: ΔH -274.1 kJ/mol
  broken: C-C in CC(=O)c1ccc(C2CC2)nn1 373.8, O-O in OO 209.5
  formed: C-O in CO 384.1, C-O in O=C(O)c1ccc(C2CC2)nn1 473.3

CC(=O)c1cc(C(=O)O)on1 + [H][H] -> CC=O + O=C(O)c1ccno1: ΔH -3.5 kJ/mol
  broken: C-C in CC(=O)c1cc(C(=O)O)on1 426.9, H-H in [H][H] 435.4
  formed: C-H in CC=O 372.9, C-H in O=C(O)c1ccno1 492.9

COC(=O)C1C2CC21 + ClCl -> COC(=O)C1(Cl)C2CC21 + Cl: ΔH -114.5 kJ/mol
  broken: C-H in COC(=O)C1C2CC21 411.1, Cl-Cl in ClCl 242.0
  formed: C-Cl in COC(=O)C1(Cl)C2CC21 336.5, H-Cl in Cl 431.1